Heats of reaction (computed, isolated molecules, 298.15 K, ±2 kJ/mol)

reaction: ΔH (kJ/mol)
COC[SiH2]C(N)=O + O (water) → COC[SiH2]C(=O)O + N (ammonia): 13
COC[SiH2]C(N)=O + ClCl (chlorine) → NC(=O)[SiH2]COCCl + Cl (hydrogen chloride): -133
COC[SiH2]CNC(C)=O + C (methane) → CC (ethane) + COC[SiH2]CNC=O: 36
COC[SiH2]CNC(C)=O + O (water) → CC(=O)O (acetic acid) + COC[SiH2]CN: 32
CO[SiH2]CC#N + C (methane) → CC#N (acetonitrile) + CO[SiH2]C: 4
CO[SiH2]CC#N + C (methane) → C#N (hydrogen cyanide) + CC[SiH2]OC: 51
CO[SiH2]CC(=O)O + ClCl (chlorine) → O=C(O)C[SiH2]OCCl + Cl (hydrogen chloride): -130
CO[SiH2]CC(=O)O + C (methane) → CC[SiH2]OC + O=CO (formic acid): 51
CO[SiH2]CO → CO[SiH2]C=O + [H][H] (hydrogen): 97
CO[SiH2]CO + ClCl (chlorine) → CO[SiH2]C(O)Cl + Cl (hydrogen chloride): -139
CO[SiH2]Cc1ccccc1 + ClCl (chlorine) → CO[SiH2]Cc1cccc(Cl)c1 + Cl (hydrogen chloride): -124
CO[SiH2]Cc1ccccc1 + ClCl (chlorine) → ClCO[SiH2]Cc1ccccc1 + Cl (hydrogen chloride): -133
COc1ccc(C[SiH2]CC#N)cc1 + C (methane) → C#N (hydrogen cyanide) + CC[SiH2]Cc1ccc(OC)cc1: 57
COc1ccc(C[SiH2]CC#N)cc1 + O (water) → COc1ccc(C[SiH2]CC(N)=O)cc1: -72
COc1ccc(C[SiH3])cc1 + C (methane) → COc1ccc(C)cc1 + C[SiH3]: 5
COc1ccc(C[SiH3])cc1 + O[N+](=O)[O-] (nitric acid) → COc1ccc(C[SiH3])c([N+](=O)[O-])c1 + O (water): -122